Conformers, computed (isolated molecules, atoms numbered as in the SMILES, hydrogens last, from a machine-learned potential, ±0.1 kcal/mol)

**COC(=O)[C@@H](COC(=O)c1nnn[nH]1)[C@H](O)C(C)C**

| conformer | shape | ΔE (kcal/mol) |
| --- | --- | --- |
| 1 | C1-O2-C3-O4 1°; O2-C3-C5-C6 77°; C3-C5-C6-O7 -168°; C5-C6-O7-C8 81°; C6-O7-C8-O9 4°; hydrogen bond O16-H···O4 2.05 Å | 0.00 |
| 2 | C1-O2-C3-O4 -2°; O2-C3-C5-C6 -57°; C3-C5-C6-O7 -51°; C5-C6-O7-C8 -79°; C6-O7-C8-O9 -2° | 1.19 |
| 3 | C1-O2-C3-O4 -3°; O2-C3-C5-C6 179°; C3-C5-C6-O7 -163°; C5-C6-O7-C8 176°; C6-O7-C8-O9 -2° | 1.23 |
| 4 | C1-O2-C3-O4 1°; O2-C3-C5-C6 83°; C3-C5-C6-O7 -170°; C5-C6-O7-C8 80°; C6-O7-C8-O9 2°; hydrogen bond O16-H···O4 2.03 Å | 1.39 |
| 5 | C1-O2-C3-O4 1°; O2-C3-C5-C6 73°; C3-C5-C6-O7 -161°; C5-C6-O7-C8 179°; C6-O7-C8-O9 -3°; hydrogen bond O16-H···O4 2.04 Å | 1.66 |

**C=C[C@@]1(C(=O)Oc2ccccc2)CCCOC1**

| conformer | shape | ΔE (kcal/mol) |
| --- | --- | --- |
| 1 | C1-C2-C3-C4 -15°; C2-C3-C4-O5 101°; C3-C4-O6-C7 -179°; C4-O6-C7-C8 81°; C2 on C3 equatorial; C4 on C3 axial | 0.00 |
| 2 | C1-C2-C3-C4 -8°; C2-C3-C4-O5 100°; C3-C4-O6-C7 -178°; C4-O6-C7-C8 -66°; C2 on C3 equatorial; C4 on C3 axial | 0.18 |
| 3 | C1-C2-C3-C4 121°; C2-C3-C4-O5 -118°; C3-C4-O6-C7 -179°; C4-O6-C7-C8 -117°; C2 on C3 axial; C4 on C3 equatorial | 0.90 |
| 4 | C1-C2-C3-C4 121°; C2-C3-C4-O5 -117°; C3-C4-O6-C7 -178°; C4-O6-C7-C8 77°; C2 on C3 axial; C4 on C3 equatorial | 0.95 |
| 5 | C1-C2-C3-C4 -34°; C2-C3-C4-O5 94°; C3-C4-O6-C7 175°; C4-O6-C7-C8 99°; C2 on C3 axial; C4 on C3 equatorial | 1.20 |